# Conformers (computed, isolated molecules, atoms numbered as in the SMILES, hydrogens last, from a machine-learned potential, ±0.1 kcal/mol)

## CCC/C(O)=C/CN

conformer: shape, ΔE (kcal/mol)
1: C1-C2-C3-C4 63°; C2-C3-C4-O5 61°; C3-C4-O5-H16 168°; C4-C6-C7-N8 38°; C6-C7-N8-H20 68°; hydrogen bond O5-H···N8 1.85 Å, 0.00
2: C1-C2-C3-C4 179°; C2-C3-C4-O5 -63°; C3-C4-O5-H16 -169°; C4-C6-C7-N8 -37°; C6-C7-N8-H20 173°; hydrogen bond O5-H···N8 1.85 Å, 0.17
3: C1-C2-C3-C4 -60°; C2-C3-C4-O5 87°; C3-C4-O5-H16 -167°; C4-C6-C7-N8 -37°; C6-C7-N8-H20 174°; hydrogen bond O5-H···N8 1.85 Å, 1.33
4: C1-C2-C3-C4 -62°; C2-C3-C4-O5 -62°; C3-C4-O5-H16 178°; C4-C6-C7-N8 -126°; C6-C7-N8-H20 179°, 5.64
5: C1-C2-C3-C4 -62°; C2-C3-C4-O5 -62°; C3-C4-O5-H16 179°; C4-C6-C7-N8 -110°; C6-C7-N8-H20 -65°, 5.68

## COC(=O)c1cccc(/C=C/C(=O)O)c1

1: C1-O2-C3-O4 0°; O2-C3-C5-C6 2°; C8-C9-C10-C11 -178°; C10-C11-C12-O13 0°; C11-C12-O14-H24 -180°, 0.00
2: C1-O2-C3-O4 0°; O2-C3-C5-C6 178°; C8-C9-C10-C11 179°; C10-C11-C12-O13 0°; C11-C12-O14-H24 180°, 0.01
3: C1-O2-C3-O4 0°; O2-C3-C5-C6 -180°; C8-C9-C10-C11 3°; C10-C11-C12-O13 0°; C11-C12-O14-H24 180°, 0.07
4: C1-O2-C3-O4 0°; O2-C3-C5-C6 0°; C8-C9-C10-C11 1°; C10-C11-C12-O13 0°; C11-C12-O14-H24 -180°, 0.17
5: C1-O2-C3-O4 0°; O2-C3-C5-C6 0°; C8-C9-C10-C11 179°; C10-C11-C12-O13 180°; C11-C12-O14-H24 -180°, 0.50